Computed geometry (gas phase, Å, at the energy minimum)

CC(=O)OCNC(=O)CCN, C6H12N2O3:

23
CC(=O)OCNC(=O)CCN
O 2.64 0.33 0.74
H -0.34 1.27 -3.33
C -1.11 1.86 -2.85
N -1.04 -1.93 1.18
H -1.17 -2.33 2.10
C 0.25 -2.36 0.61
H -1.81 -2.24 0.60
H 1.30 -1.73 2.39
N 0.38 0.53 0.94
C 0.35 1.89 0.53
H 1.30 2.35 0.73
C 1.55 -0.17 0.96
H 2.35 -2.11 1.03
H 0.41 -3.43 0.68
H 0.25 -2.10 -0.45
H -0.93 2.90 -3.10
H -0.47 2.40 1.02
H -2.09 1.55 -3.20
H -0.48 0.01 1.05
O -1.91 1.26 -0.66
C 1.41 -1.64 1.30
C -1.03 1.68 -1.36
O 0.18 2.03 -0.90

Rotational constants (GHz): 1.536, 0.715, 0.570

CC(C)(C)[C@H](Cl)CCO, C7H15ClO:

24
CC(C)(C)[C@H](Cl)CCO
H -1.37 0.86 1.69
H 0.36 1.79 -0.36
C 1.00 1.14 0.23
H 0.91 -0.61 -0.99
H -2.53 -0.46 1.56
O 2.54 1.16 -1.56
C 2.43 1.41 -0.17
H 0.86 1.40 1.28
H -0.80 -2.37 -1.11
H -0.74 -2.70 0.63
H -2.71 -0.08 -0.97
C -0.93 -0.59 0.13
H -2.27 -2.26 -0.13
H 2.68 2.46 0.05
H 3.11 0.77 0.40
C -1.66 0.22 -0.95
H -0.95 -0.75 2.29
H -1.63 1.29 -0.76
H -1.24 0.03 -1.94
C -1.19 -2.07 -0.13
Cl 1.53 -1.35 1.13
C -1.47 -0.21 1.50
H 3.46 1.22 -1.81
C 0.58 -0.30 -0.00

Rotational constants (GHz): 1.731, 0.965, 0.781

C=NC(=O)Cc1ccc([N+](=O)[O-])cc1, C9H8N2O3:

22
C=NC(=O)Cc1ccc([N+](=O)[O-])cc1
C 0.02 -0.94 -0.16
N 1.22 0.10 -2.78
O -0.83 -0.78 -3.36
H 1.84 2.03 -2.79
C -1.28 -0.58 0.19
H 1.66 0.51 2.45
C -1.53 0.16 1.34
C 0.26 -1.71 -1.43
H -0.47 -2.50 -1.55
C 1.08 -0.54 0.65
O -1.86 1.60 3.61
H 2.09 -0.82 0.39
H 0.05 1.76 -2.35
C 1.02 1.34 -2.63
H 1.27 -2.13 -1.43
O 0.27 1.65 4.01
N -0.70 1.32 3.34
H -2.11 -0.88 -0.44
C -0.45 0.54 2.13
C 0.85 0.20 1.81
C 0.12 -0.77 -2.62
H -2.53 0.44 1.63

Rotational constants (GHz): 1.664, 0.344, 0.331

COc1ccc(/N=C/c2conn2)c([C@H](C)[C@@H]2CCO2)c1, C15H17N3O3:

38
COc1ccc(/N=C/c2conn2)c([C@H](C)[C@@H]2CCO2)c1
C -0.53 -0.18 -0.09
H -1.39 -2.84 1.84
H 1.04 3.94 -2.05
H -3.89 0.77 -2.19
H 0.48 3.41 -3.66
C 0.75 3.08 -2.66
H -4.01 1.85 -0.79
C 1.04 1.68 0.45
H -3.65 -2.13 1.13
H 0.22 2.39 0.54
O 4.54 -3.11 2.89
O -4.21 -0.17 -0.36
H -5.46 1.02 -1.39
N 3.90 -3.29 4.17
H 3.87 -2.44 1.06
C 1.70 1.87 -2.60
H 2.56 1.99 -1.94
C -0.38 -1.27 0.78
H 0.09 0.35 -2.61
C 0.51 1.13 -1.97
N 0.92 -1.64 1.16
C -1.81 0.21 -0.47
H 1.93 2.23 0.15
C -2.78 -1.59 0.81
H 0.33 -2.11 3.11
H 1.51 -0.12 -0.61
C -4.39 0.93 -1.23
C 1.12 -2.07 2.35
N 2.70 -2.95 4.05
C 2.43 -2.53 2.76
C 3.60 -2.64 2.08
O -0.32 2.33 -2.04
H 1.23 1.24 1.42
C 0.68 0.59 -0.56
H -1.92 1.07 -1.12
C -1.51 -1.97 1.21
C -2.93 -0.48 -0.03
H 2.02 1.48 -3.56

Rotational constants (GHz): 0.439, 0.167, 0.126

COc1ccc(/N=C\c2conn2)c([C@H](C)[C@H]2CCO2)c1, C15H17N3O3:

38
COc1ccc(/N=C\c2conn2)c([C@H](C)[C@H]2CCO2)c1
H -3.37 1.45 -1.09
H -1.29 2.43 -2.04
C -1.24 1.64 -1.31
C 0.12 0.15 0.04
C 0.07 -0.73 -3.18
H -0.58 1.28 2.96
C 1.46 -0.35 0.52
H 2.33 2.14 2.72
C -3.43 -1.46 1.57
N 1.22 -1.25 -5.00
C -2.39 1.09 -0.79
H 0.62 1.28 4.28
C 0.46 1.07 3.22
C 1.78 0.14 1.92
H 1.33 -2.25 -0.53
O 0.09 -1.60 -4.17
C -2.31 0.06 0.15
H -4.46 -1.70 1.82
H 2.23 0.08 -0.13
C 1.11 0.14 -3.33
H 2.78 -0.21 2.20
H 0.90 -2.34 1.18
O -3.49 -0.41 0.62
H -0.98 -1.17 1.31
H 2.59 -2.18 0.72
H -2.94 -2.34 1.16
O 0.81 -0.30 2.90
C 1.62 1.29 -2.57
C -1.06 -0.40 0.56
N 1.17 1.77 -1.48
H -2.90 -1.14 2.47
C 1.57 -1.87 0.47
H 1.12 2.21 1.42
H -0.71 -0.83 -2.44
C 1.51 1.62 2.25
N 1.76 -0.25 -4.48
C 0.02 1.17 -0.91
H 2.49 1.76 -3.02

Rotational constants (GHz): 0.439, 0.239, 0.196

COc1ccc(/N=C\c2conn2)c([C@H](C)[C@@H]2CCO2)c1, C15H17N3O3:

38
COc1ccc(/N=C\c2conn2)c([C@H](C)[C@@H]2CCO2)c1
H 2.93 -1.86 -2.10
H 3.46 -0.11 -0.41
N 1.98 -1.84 4.44
C 0.08 -0.01 -0.21
H -1.24 -1.23 -1.38
H -2.89 0.41 1.53
H -0.63 1.32 1.29
C 1.54 -1.67 2.28
H -1.27 -2.10 -3.47
H 1.26 -2.02 1.30
O -2.63 2.58 0.12
H -1.70 -0.87 1.79
H -2.60 -0.79 0.27
C -1.05 0.73 0.48
C -0.80 2.91 -0.93
H 0.13 2.99 -0.37
C 0.81 -1.66 -1.84
C 1.98 0.90 2.21
H -2.56 4.25 -1.14
H -0.68 -3.74 -3.84
C -1.66 1.71 -0.51
C -1.96 3.75 -0.38
H -1.72 4.45 0.42
O 1.59 -2.56 3.25
C 2.14 -1.34 -1.57
H -2.11 1.17 -1.34
C 2.44 -0.37 -0.63
C -0.73 -2.96 -3.08
C 1.41 0.29 0.06
N 1.77 1.28 1.01
H -1.24 -3.35 -2.20
N 2.12 -0.64 4.12
O 0.61 -2.63 -2.78
C -0.21 -0.99 -1.17
H 2.27 1.66 2.94
C 1.86 -0.44 2.77
C -2.12 -0.19 1.05
H -0.60 3.00 -2.00

Rotational constants (GHz): 0.340, 0.260, 0.184